A distorted molecule: calculated positions (Å), relaxed positions (Å), forces (eV/Å, ±0.009) and work on the way back, half of force times distance (eV); atoms in the order of the SMILES, hydrogens last

C=C[C@@H](OC/C=C\N(C)C)c1ccncc1

atom  x (Å)  y (Å)  z (Å)  x0 (Å)  y0 (Å)  z0 (Å)  Fx (eV/Å)  Fy (eV/Å)  Fz (eV/Å)  work (eV)
C1    3.26   -2.28  -0.84  3.24    -2.26   -0.84   -0.85      0.93       -0.44      0.02
C2    2.46   -1.47  -1.54  2.43    -1.47   -1.54   -0.86      0.02       0.75       0.01
C3    1.36   -0.59  -0.90  1.40    -0.58   -0.91   4.20       0.50       1.64       0.08
O4    1.68   0.71   -1.34  1.65    0.74    -1.35   -0.70      1.54       0.07       0.03
C5    0.92   1.76   -0.63  0.91    1.74    -0.64   0.41       -1.55      0.34       0.01
C6    1.25   1.78   0.83   1.26    1.78    0.81    2.21       0.70       -2.20      0.03
C7    0.55   1.56   1.91   0.55    1.56    1.93    0.46       -0.05      2.96       0.03
N8    -0.72  1.22   2.16   -0.77   1.20    2.16    -2.98      -0.59      -0.70      0.08
C9    -1.32  1.62   3.44   -1.30   1.63    3.44    2.41       1.24       -0.45      0.03
C10   -1.72  1.24   1.04   -1.73   1.25    1.08    -0.34      1.86       2.63       0.06
C11   0.07   -1.02  -1.24  0.01    -1.05   -1.28   -4.94      -1.19      -2.43      0.21
C12   -0.65  -0.54  -2.41  -0.64   -0.57   -2.41   0.06       -1.17      1.90       0.02
C13   -1.96  -1.07  -2.67  -1.92   -1.05   -2.70   1.74       2.97       -3.05      0.11
N14   -2.56  -1.97  -1.98  -2.56   -1.96   -1.97   -1.13      -1.08      1.19       0.00
C15   -1.92  -2.40  -0.90  -1.91   -2.43   -0.90   1.30       -0.54      0.69       0.01
C16   -0.63  -2.01  -0.52  -0.65   -2.01   -0.52   0.00       0.58       -0.24      0.00
H17   3.96   -2.92  -1.31  3.96    -2.91   -1.33   0.63       -0.46      -0.37      0.00
H18   3.19   -2.28  0.22   3.20    -2.29   0.24    0.03       -0.16      0.74       0.01
H19   2.46   -1.41  -2.61  2.48    -1.43   -2.62   0.17       -0.08      -0.38      0.00
H20   1.50   -0.59  0.22   1.50    -0.64   0.18    -0.18      -0.34      -0.73      0.02
H21   1.19   2.66   -1.11  1.21    2.67    -1.12   0.60       0.80       -0.46      0.01
H22   -0.13  1.64   -0.81  -0.16   1.60    -0.82   -0.61      -0.27      -0.18      0.02
H23   2.32   1.97   1.01   2.31    1.98    0.99    -0.68      -0.13      -0.10      0.00
H24   1.10   1.62   2.86   1.10    1.65    2.86    -0.13      0.08       -0.56      0.00
H25   -1.59  2.69   3.45   -1.60   2.68    3.44    0.00       -0.25      -0.01      0.00
H26   -2.15  1.05   3.67   -2.17   1.02    3.69    -1.43      -1.07      0.22       0.03
H27   -0.55  1.47   4.22   -0.56   1.48    4.22    -0.33      0.08       -0.18      0.00
H28   -1.78  2.27   0.63   -1.83   2.26    0.66    -0.08      -0.63      0.04       0.01
H29   -2.69  0.96   1.47   -2.70   0.95    1.48    0.44       0.20       -0.26      0.00
H30   -1.48  0.55   0.32   -1.47   0.55    0.30    0.60       -1.31      -1.53      0.02
H31   -0.17  0.21   -3.01  -0.18   0.18    -3.03   -0.23      0.09       -0.25      0.00
H32   -2.49  -0.66  -3.60  -2.45   -0.67   -3.57   0.68       -0.64      1.38       0.04
H33   -2.40  -3.17  -0.31  -2.44   -3.17   -0.31   -0.28      -0.07      0.04       0.01
H34   -0.16  -2.44  0.37   -0.18   -2.42   0.37    -0.20      -0.01      -0.06      0.00

Sum of the work: 0.92 eV. Energy above the relaxed shape: 0.88 eV